**Calculated tautomeric equilibria (gas phase, 298.15 K, ±0.5 kcal/mol)**

tautomer A                                 tautomer B                             ΔH (A to B) (kcal/mol)  ΔG (A to B) (kcal/mol)  B at equilibrium (%)
Cc1ccc(-c2cc(=O)[nH]c(=O)[nH]2)cc1         C=c1ccc(=C2CC(=O)N=C(O)N2)cc1          45.6                    46.2                    <1
Cc1ccc(-c2cc(=O)[nH]c(=O)[nH]2)cc1         Cc1ccc(-c2cc(=O)[nH]c(O)n2)cc1         10.0                    10.3                    <1
Cc1ccc(-c2cc(=O)[nH]c(=O)[nH]2)cc1         C=c1ccc(=C2C=C(O)N=C(O)N2)cc1          47.6                    48.4                    <1
Cc1ccc(-c2cc(=O)[nH]c(=O)[nH]2)cc1         C=c1ccc(=C2CC(O)=NC(=O)N2)cc1          42.8                    43.3                    <1
N#CCc1cc(=O)[nH]c(=O)[nH]1                 N#CC=C1CC(=O)NC(=O)N1                  2.5                     2.4                     2
N#CCc1cc(=O)[nH]c(=O)[nH]1                 N#CCC1=NC(=O)NC(=O)C1                  13.4                    12.7                    <1
N#CCc1cc(=O)[nH]c(=O)[nH]1                 N#CCc1cc(O)[nH]c(=O)n1                 16.1                    16.1                    <1
N#CCc1cc(=O)[nH]c(=O)[nH]1                 N#CC=C1C=C(O)NC(=O)N1                  12.4                    12.5                    <1
N#Cc1ccc(-c2cc(=O)[nH]c(=O)[nH]2)cc1       N#Cc1ccc(-c2cc(=O)[nH]c(O)n2)cc1       8.4                     8.6                     <1
N#Cc1ccc(-c2cc(=O)[nH]c(=O)[nH]2)cc1       N#Cc1ccc(-c2cc(O)nc(=O)[nH]2)cc1       10.7                    10.9                    <1
N#Cc1ccc(-c2cc(=O)[nH]c(=O)[nH]2)cc1       N#Cc1ccc(C2=NC(=O)NC(=O)C2)cc1         13.0                    12.6                    <1
N#Cc1ccc(-c2cc(=O)[nH]c(=O)[nH]2)cc1       N#Cc1ccc(-c2cc(O)nc(O)n2)cc1           8.8                     9.3                     <1
NC(=O)c1cc(=O)[nH]c(=O)[nH]1               NC(=O)C1=NC(=O)NC(=O)C1                13.2                    12.6                    <1
NC(=O)c1cc(=O)[nH]c(=O)[nH]1               N=C(O)c1cc(O)nc(=O)[nH]1               24.8                    25.4                    <1
NC(=O)c1cc(=O)[nH]c(=O)[nH]1               N=C(O)C1=NC(=O)NC(=O)C1                24.0                    24.0                    <1
NC(=O)c1cc(=O)[nH]c(=O)[nH]1               NC(=O)c1cc(O)nc(O)n1                   9.1                     9.6                     <1
NCc1cc(=O)[nH]c(=O)[nH]1                   NCc1cc(=O)nc(O)[nH]1                   17.3                    17.2                    <1
NCc1cc(=O)[nH]c(=O)[nH]1                   NCc1cc(=O)[nH]c(O)n1                   11.9                    11.8                    <1
NCc1cc(=O)[nH]c(=O)[nH]1                   NCC1=NC(=O)N=C(O)C1                    30.6                    29.7                    <1
NCc1cc(=O)[nH]c(=O)[nH]1                   NCc1cc(O)nc(=O)[nH]1                   11.3                    11.4                    <1
Nc1cc(=O)[nH]c(=O)[nH]1                    NC1=NC(=O)NC(=O)C1                     4.4                     3.5                     <1
Nc1cc(=O)[nH]c(=O)[nH]1                    N=C1CC(=O)NC(O)=N1                     17.5                    17.4                    <1
Nc1cc(=O)[nH]c(=O)[nH]1                    N=c1cc(O)nc(O)[nH]1                    20.6                    21.1                    <1
Nc1cc(=O)[nH]c(=O)[nH]1                    N=c1cc(O)[nH]c(=O)[nH]1                14.3                    14.4                    <1
O=C(O)Cc1cc(=O)[nH]c(=O)[nH]1              O=c1nc(O)cc(C=C(O)O)[nH]1              29.8                    29.8                    <1
O=C(O)Cc1cc(=O)[nH]c(=O)[nH]1              O=c1cc(C=C(O)O)[nH]c(O)n1              36.5                    36.1                    <1
O=C(O)Cc1cc(=O)[nH]c(=O)[nH]1              O=c1cc(C=C(O)O)[nH]c(=O)[nH]1          19.0                    18.7                    <1
O=C(O)Cc1cc(=O)[nH]c(=O)[nH]1              O=C(O)Cc1cc(O)[nH]c(=O)n1              18.2                    18.5                    <1
O=Cc1cc(=O)[nH]c(=O)[nH]1                  O=CC1=NC(O)=NC(=O)C1                   33.3                    32.6                    <1
O=Cc1cc(=O)[nH]c(=O)[nH]1                  O=Cc1cc(=O)nc(O)[nH]1                  16.2                    16.2                    <1
O=Cc1cc(=O)[nH]c(=O)[nH]1                  O=Cc1cc(O)[nH]c(=O)n1                  20.6                    20.4                    <1
O=Cc1cc(=O)[nH]c(=O)[nH]1                  O=Cc1cc(O)nc(=O)[nH]1                  12.0                    12.0                    <1
O=c1cc(-c2ccc(C(F)(F)F)cc2)[nH]c(=O)[nH]1  Oc1cc(-c2ccc(C(F)(F)F)cc2)nc(O)n1      9.3                     9.7                     <1
O=c1cc(-c2ccc(C(F)(F)F)cc2)[nH]c(=O)[nH]1  O=c1nc(-c2ccc(C(F)(F)F)cc2)cc(O)[nH]1  18.3                    18.3                    <1
O=c1cc(-c2ccc(C(F)(F)F)cc2)[nH]c(=O)[nH]1  O=c1nc(O)cc(-c2ccc(C(F)(F)F)cc2)[nH]1  10.8                    10.9                    <1
O=c1cc(-c2ccc(C(F)(F)F)cc2)[nH]c(=O)[nH]1  O=c1cc(-c2ccc(C(F)(F)F)cc2)nc(O)[nH]1  8.8                     9.1                     <1
O=c1cc(-c2ccc(Cl)cc2)[nH]c(=O)[nH]1        O=c1nc(-c2ccc(Cl)cc2)cc(O)[nH]1        18.5                    18.5                    <1
O=c1cc(-c2ccc(Cl)cc2)[nH]c(=O)[nH]1        O=C1CC(c2ccc(Cl)cc2)=NC(O)=N1          27.8                    27.6                    <1
O=c1cc(-c2ccc(Cl)cc2)[nH]c(=O)[nH]1        Oc1cc(-c2ccc(Cl)cc2)nc(O)n1            9.6                     10.0                    <1
O=c1cc(-c2ccc(Cl)cc2)[nH]c(=O)[nH]1        O=c1cc(-c2ccc(Cl)cc2)[nH]c(O)n1        17.5                    17.4                    <1
O=c1cc(-c2cccs2)[nH]c(=O)[nH]1             O=c1cc(-c2cccs2)nc(O)[nH]1             8.5                     8.7                     <1
O=c1cc(-c2cccs2)[nH]c(=O)[nH]1             Oc1cc(-c2cccs2)nc(O)n1                 8.5                     9.0                     <1
O=c1cc(-c2cccs2)[nH]c(=O)[nH]1             O=c1nc(-c2cccs2)cc(O)[nH]1             17.2                    17.2                    <1
O=c1cc(-c2cccs2)[nH]c(=O)[nH]1             O=C1CC(c2cccs2)=NC(=O)N1               11.0                    10.4                    <1
O=c1cc(B(O)O)[nH]c(=O)[nH]1                O=c1nc(O)cc(B(O)O)[nH]1                11.7                    11.8                    <1
O=c1cc(B(O)O)[nH]c(=O)[nH]1                O=C1CC(B(O)O)=NC(=O)N1                 15.5                    14.8                    <1
O=c1cc(B(O)O)[nH]c(=O)[nH]1                OB(O)c1cc(O)nc(O)n1                    10.9                    11.3                    <1
O=c1cc(B(O)O)[nH]c(=O)[nH]1                O=C1N=C(O)CC(B(O)O)=N1                 30.1                    29.8                    <1